## Geometry (computed, gas phase, Å, at the energy minimum)

### CS(=O)(=O)c1c[nH]c(C(F)(F)F)n1, C5H5F3N2O2S

18
CS(=O)(=O)c1c[nH]c(C(F)(F)F)n1
F -2.315 -2.379 1.091
O 2.107 1.772 -1.538
F -3.645 -0.680 1.163
N -0.121 -0.371 0.726
C -0.695 1.261 -0.735
H 2.180 -1.000 -1.816
S 2.041 0.884 -0.414
H 3.721 -0.590 -1.003
C -2.396 -1.096 1.432
H 2.421 -1.401 -0.081
N -1.823 0.716 -0.193
C 2.646 -0.702 -0.882
H -0.703 2.056 -1.457
F -2.209 -1.010 2.741
O 2.651 1.240 0.828
H -2.775 0.977 -0.383
C -1.421 -0.256 0.668
C 0.337 0.579 -0.149

Rotational constants (GHz): 1.741, 0.362, 0.339

### CS(=O)(=O)c1c[nH]c(C2CC2)n1, C7H10N2O2S

22
CS(=O)(=O)c1c[nH]c(C2CC2)n1
H 2.723 2.012 -0.766
H -2.601 -2.032 2.472
H -0.329 -2.465 -1.585
H -0.944 -2.968 0.851
O 1.050 2.215 -2.979
H 2.109 3.694 -0.710
N -0.212 -1.517 -1.278
S 0.550 2.253 -1.635
H 0.426 -0.539 -3.099
C -1.855 -1.356 2.083
C -0.865 -1.917 1.091
C -0.432 -1.556 2.490
O -0.555 3.097 -1.302
C 0.184 -0.459 -2.056
H -0.198 -2.369 3.160
C 0.175 0.606 -1.204
H 0.184 -0.675 2.575
N -0.200 0.237 0.066
C -0.428 -1.054 -0.012
H -2.178 -0.344 1.899
C 1.872 2.646 -0.537
H 1.521 2.492 0.480

Rotational constants (GHz): 1.848, 0.482, 0.431

### CS(=O)(=O)c1c[nH]c(C=O)n1, C5H6N2O3S

17
CS(=O)(=O)c1c[nH]c(C=O)n1
O 0.247 -2.711 1.140
H -0.739 3.069 -1.723
N 1.558 0.595 -1.230
O 1.168 3.125 -2.418
C 0.391 1.294 -1.187
C 0.250 2.604 -1.824
O -1.920 -2.178 0.045
H -1.885 -1.640 2.794
H 2.124 -1.313 -0.407
C -1.313 -0.915 2.220
S -0.766 -1.763 0.777
H -0.448 -0.573 2.781
N -0.544 0.650 -0.518
C 1.368 -0.562 -0.544
H 2.392 0.911 -1.697
H -1.943 -0.086 1.910
C 0.061 -0.507 -0.120

Rotational constants (GHz): 2.726, 0.531, 0.492

### CS(=O)(=O)c1c[nH]c(F)n1, C4H5FN2O2S

15
CS(=O)(=O)c1c[nH]c(F)n1
S 1.516 -0.503 0.072
C 0.027 0.409 0.025
N -0.878 0.423 1.072
C -0.360 1.227 -0.994
H 0.382 -2.191 1.230
C 0.959 -2.156 0.311
N -1.546 1.778 -0.561
F -2.863 1.590 1.318
H 0.094 1.455 -1.939
C -1.779 1.249 0.663
H 0.366 -2.459 -0.547
O 2.089 -0.380 -1.236
O 2.263 -0.122 1.229
H -2.125 2.445 -1.039
H 1.856 -2.765 0.396

Rotational constants (GHz): 2.758, 0.732, 0.661

### CS(=O)(=O)c1c[nH]c(N)n1, C4H7N3O2S

17
CS(=O)(=O)c1c[nH]c(N)n1
C 2.700 0.110 -0.108
H 2.459 0.951 0.537
S 1.479 0.028 -1.378
N -2.375 0.926 1.837
H -0.879 -2.043 -1.202
N -0.435 0.817 0.430
O 1.641 -1.197 -2.107
C -0.001 -0.134 -0.473
H -2.706 -1.398 0.493
H -1.993 1.818 2.114
N -1.914 -0.828 0.264
O 1.484 1.281 -2.066
H 2.703 -0.826 0.441
H -3.342 1.028 1.569
H 3.651 0.269 -0.611
C -0.889 -1.159 -0.595
C -1.583 0.358 0.853

Rotational constants (GHz): 2.723, 0.752, 0.677

### CS(=O)(=O)c1c[nH]c(S)n1, C4H6N2O2S2

16
CS(=O)(=O)c1c[nH]c(S)n1
C 1.452 1.413 -0.279
H -2.106 -0.502 1.576
S -1.123 -1.387 -0.370
C -2.386 -0.548 0.528
H 3.187 0.529 0.557
O -1.503 -1.401 -1.748
S 2.074 3.026 -0.534
O -0.796 -2.610 0.305
N 0.249 0.984 -0.561
H -2.502 0.444 0.101
N 2.226 0.438 0.280
C 1.457 -0.696 0.368
H 0.997 3.404 -1.228
H 1.810 -1.626 0.772
C 0.255 -0.335 -0.162
H -3.292 -1.135 0.394

Rotational constants (GHz): 2.538, 0.544, 0.496